**Enthalpies of homolysis (calculated, gas phase, 298.15 K, machine-learned potential, ±0.5 kcal/mol)**

NC(=O)CSc1ccnc2ccncc12

bond: radicals formed | enthalpy of homolysis (kcal/mol)
C-H: NC(=O)CSc1ccnc2[c]cncc12 + hydrogen atom, [H] | 115.4
N-H: [NH]C(=O)CSc1ccnc2ccncc12 + hydrogen atom, [H] | 113.9
C-H: NC(=O)CSc1[c]cnc2ccncc12 + hydrogen atom, [H] | 113.5
C-H: NC(=O)CSc1ccnc2c[c]ncc12 + hydrogen atom, [H] | 109.1
C-H: NC(=O)CSc1c[c]nc2ccncc12 + hydrogen atom, [H] | 106.5
C-H: NC(=O)CSc1ccnc2ccn[c]c12 + hydrogen atom, [H] | 104.8
C-N: amino radical, [NH2] + O=[C]CSc1ccnc2ccncc12 | 102.0
C-H: NC(=O)[CH]Sc1ccnc2ccncc12 + hydrogen atom, [H] | 93.1
C-S: NC(=O)C[S] + [c]1ccnc2ccncc12 | 88.4
C-C: N[C]=O + [CH2]Sc1ccnc2ccncc12 | 81.6
C-S: [CH2]C(N)=O + [S]c1ccnc2ccncc12 | 68.2

NC(=O)Cc1nn[nH]n1

N-H: [NH]C(=O)Cc1nn[nH]n1 + hydrogen atom, [H] | 114.4
C-C: [CH2]C(N)=O + [c]1nn[nH]n1 | 111.9
N-H: NC(=O)CC1=N[N]N=N1 + hydrogen atom, [H] | 110.7
C-N: amino radical, [NH2] + O=[C]Cc1nn[nH]n1 | 101.4
C-H: NC(=O)[CH]c1nn[nH]n1 + hydrogen atom, [H] | 89.0
C-C: N[C]=O + [CH2]c1nn[nH]n1 | 79.6

NC(=O)Cn1ccnc1

C-H: NC(=O)Cn1[c]cnc1 + hydrogen atom, [H] | 120.4
C-H: NC(=O)Cn1c[c]nc1 + hydrogen atom, [H] | 117.5
C-H: NC(=O)Cn1[c]ncc1 + hydrogen atom, [H] | 117.2
N-H: [NH]C(=O)Cn1ccnc1 + hydrogen atom, [H] | 115.1
C-N: amino radical, [NH2] + O=[C]Cn1ccnc1 | 102.1
C-H: NC(=O)[CH]n1ccnc1 + hydrogen atom, [H] | 92.8
C-C: N[C]=O + [CH2]n1ccnc1 | 81.3
C-N: [CH2]C(N)=O + C1=CN=C[N]1 | 78.0